Enthalpies of isomers of C13H22N4O (computed, gas phase, 298.15 K, from a machine-learned potential, ±0.3 kcal/mol)

isomer: relative enthalpy (kcal/mol)
C=C[C@@H]1NCC[C@@H]1NC(=O)[C@]12CC[C@@]1(N)CCN2: 0.0
C=C[C@@H]1NCC[C@@H]1NC(=O)[C@@]12CC[C@@]1(N)CCN2: 28.9
C=C[C@@H]1NCC[C@@H]1NC(=O)[C@]12CC[C@]1(N)CCN2: 30.5